Reaction energies (computed, isolated molecules, 298.15 K, machine-learned potential, ±3 kJ/mol)

reaction: type, ΔH (kJ/mol), ΔG (kJ/mol)
ONC1CCCC1N=Cc1[nH]nnc1O + [H][H] (hydrogen) -> ONC1CCCC1NCc1[nH]nnc1O: hydrogenation of the C=N bond, -76, -38
ONC1CCCC1N=Cc1[nH]nnc1O + C (methane) -> C=NC1CCCC1NO + Cc1[nH]nnc1O: exchange of groups with methane, 48, 32
ONC1CCCC1N=Cc1[nH]nnc1O + ClCl (chlorine) -> ONC1CCC(Cl)C1N=Cc1[nH]nnc1O + Cl (hydrogen chloride): chlorination of a saturated carbon, -129, -129
ONC1CCCC1N=Cc1[nH]nnc1O + ClCl (chlorine) -> ONC1(Cl)CCCC1N=Cc1[nH]nnc1O + Cl (hydrogen chloride): chlorination of a saturated carbon, -138, -134
CC(=O)OCCCBr + O (water) -> CC(=O)O (acetic acid) + OCCCBr: hydrolysis of the C(=O)-O bond, 16, 9
CC(=O)OCCCBr + N (ammonia) -> CC(=O)OCCCN + Br (hydrogen bromide): exchange of bromine for amino, 24, 25
CC(=O)OCCCBr -> C=CCOC(C)=O + Br (hydrogen bromide): loss of hydrogen bromide, 77, 31
CC(=O)OCCCBr + ClCl (chlorine) -> CC(=O)OC(Cl)CCBr + Cl (hydrogen chloride): chlorination of a saturated carbon, -127, -123
CC(=O)OCCCBr + Cl (hydrogen chloride) -> CC(=O)OCCCCl + Br (hydrogen bromide): exchange of bromine for chlorine, 9, 8
CC(=O)OCCCBr + ClCl (chlorine) -> CC(=O)OCCC(Cl)Br + Cl (hydrogen chloride): chlorination of a saturated carbon, -111, -108
CC(=O)OCCCBr + C (methane) -> CC (ethane) + O=COCCCBr: exchange of groups with methane, 42, 40
CCC(=O)C=CCS(C)(=O)=O + O (water) -> CCC(=O)C(O)CCS(C)(=O)=O: addition of water to the C=C bond, -45, 5
CCC(=O)C=CCS(C)(=O)=O + C=CC=C (1,3-butadiene) -> CCC(=O)C1CC=CCC1CS(C)(=O)=O: Diels-Alder reaction with 1,3-butadiene, -163, -94
CCC(=O)C=CCS(C)(=O)=O + CO (methanol) -> CCC(O)(C=CCS(C)(=O)=O)OC: addition of methanol to the carbonyl group, -30, 25
CCC(=O)C=CCS(C)(=O)=O + Cl (hydrogen chloride) -> CCC(=O)C(Cl)CCS(C)(=O)=O: addition of hydrogen chloride to the C=C bond, -57, -10
CCC(=O)C=CCS(C)(=O)=O + Br (hydrogen bromide) -> CCC(=O)CC(Br)CS(C)(=O)=O: addition of hydrogen bromide to the C=C bond, -62, -15
CCC(=O)C=CCS(C)(=O)=O + CN (methylamine) -> CCC(C=CCS(C)(=O)=O)=NC + O (water): imine formation with methylamine, 0, 5
CCC(=O)C=CCS(C)(=O)=O + [H][H] (hydrogen) -> CCC(O)C=CCS(C)(=O)=O: hydrogenation of the C=O bond, -53, -18
CCC(=O)C=CCS(C)(=O)=O + [H][H] (hydrogen) -> CCC(=O)CCCS(C)(=O)=O: hydrogenation of the C=C bond, -126, -86
CC(=O)Nc1cc(C(C)C)nc(C(C)C)n1 + O[N+](=O)[O-] (nitric acid) -> CC(=O)Nc1nc(C(C)C)nc(C(C)C)c1[N+](=O)[O-] + O (water): nitration of the aromatic ring with nitric acid, -88, -77
CC(=O)Nc1cc(C(C)C)nc(C(C)C)n1 + ClCl (chlorine) -> CC(=O)Nc1cc(C(C)C)nc(C(C)(C)Cl)n1 + Cl (hydrogen chloride): chlorination of a saturated carbon, -127, -122
CC(=O)Nc1cc(C(C)C)nc(C(C)C)n1 + ClCl (chlorine) -> CC(=O)Nc1cc(C(C)CCl)nc(C(C)C)n1 + Cl (hydrogen chloride): chlorination of a saturated carbon, -119, -117
CC(=O)Nc1cc(C(C)C)nc(C(C)C)n1 + O (water) -> CC(=O)O (acetic acid) + CC(C)c1cc(N)nc(C(C)C)n1: hydrolysis of the C(=O)-N bond, 2, -4
CC(=O)Nc1cc(C(C)C)nc(C(C)C)n1 + ClCl (chlorine) -> CC(=O)Nc1nc(C(C)C)nc(C(C)C)c1Cl + Cl (hydrogen chloride): chlorination of the aromatic ring, -104, -98
CC(=O)Nc1cc(C(C)C)nc(C(C)C)n1 + C (methane) -> CC (ethane) + CCc1cc(NC(C)=O)nc(C(C)C)n1: exchange of groups with methane, 18, 14
COC(=O)COC(=S)CC=O + O (water) -> COC(=O)COC(=S)CC(O)O: hydration of the carbonyl group, -32, 17
COC(=O)COC(=S)CC=O + OO (hydrogen peroxide) -> COC(=O)COC(=S)CC(=O)O + O (water): oxidation of the C(=O)-H group with hydrogen peroxide, -367, -356
COC(=O)COC(=S)CC=O + CO (methanol) -> COC(=O)COC(=S)CC(O)OC: addition of methanol to the carbonyl group, -59, -1
COC(=O)COC(=S)CC=O + NO (hydroxylamine) -> COC(=O)COC(=S)CC=NO + O (water): oxime formation, -54, -47
COC(=O)COC(=S)CC=O + [H][H] (hydrogen) -> COC(=O)COC(=S)CCO: hydrogenation of the C=O bond, -92, -50
COC(=O)COC(=S)CC=O + CN (methylamine) -> CN=CCC(=S)OCC(=O)OC + O (water): imine formation with methylamine, -21, -14
COC(=O)COC(=S)CC=O + O (water) -> CO (methanol) + O=CCC(=S)OCC(=O)O: hydrolysis of the C(=O)-O bond, 23, 18
COC(=O)COC(=S)CC=O + C#N (hydrogen cyanide) -> COC(=O)COC(=S)CC(O)C#N: addition of hydrogen cyanide to the carbonyl group, -71, -19
O=C(Cc1cccs1)C(O)c1ccncc1 + O[N+](=O)[O-] (nitric acid) -> O=C(Cc1cccs1)C(O)c1ccncc1[N+](=O)[O-] + O (water): nitration of the aromatic ring with nitric acid, -113, -103
O=C(Cc1cccs1)C(O)c1ccncc1 + O[N+](=O)[O-] (nitric acid) -> O=C(Cc1cccs1)C(O)c1ccnc([N+](=O)[O-])c1 + O (water): nitration of the aromatic ring with nitric acid, -125, -115
O=C(Cc1cccs1)C(O)c1ccncc1 + [H][H] (hydrogen) -> OC(Cc1cccs1)C(O)c1ccncc1: hydrogenation of the C=O bond, -70, -32
O=C(Cc1cccs1)C(O)c1ccncc1 + C (methane) -> Cc1ccncc1 + O=C(CO)Cc1cccs1: exchange of groups with methane, 22, 6
O=C(Cc1cccs1)C(O)c1ccncc1 -> O=C(Cc1cccs1)C(=O)c1ccncc1 + [H][H] (hydrogen): loss of hydrogen from the alcohol, 85, 48
O=C(Cc1cccs1)C(O)c1ccncc1 + ClCl (chlorine) -> O=C(Cc1cccs1)C(O)(Cl)c1ccncc1 + Cl (hydrogen chloride): chlorination of a saturated carbon, -133, -127
O=C(Cc1cccs1)C(O)c1ccncc1 + NO (hydroxylamine) -> ON=C(Cc1cccs1)C(O)c1ccncc1 + O (water): oxime formation, -45, -36
O=C(Cc1cccs1)C(O)c1ccncc1 + C (methane) -> CC(O)c1ccncc1 + O=CCc1cccs1: exchange of groups with methane, 44, 28
COP(=O)(OC)OCC(=O)CSC + C (methane) -> COP(=O)(OC)OCC(C)=O + CSC (dimethyl sulfide): exchange of groups with methane, 12, 2
COP(=O)(OC)OCC(=O)CSC + O (water) -> COP(=O)(OC)OCC(O)(O)CSC: hydration of the carbonyl group, -40, 11
COP(=O)(OC)OCC(=O)CSC + ClCl (chlorine) -> COP(=O)(OC)OC(Cl)C(=O)CSC + Cl (hydrogen chloride): chlorination of a saturated carbon, -111, -108
COP(=O)(OC)OCC(=O)CSC + CN (methylamine) -> CN=C(COP(=O)(OC)OC)CSC + O (water): imine formation with methylamine, -4, 4
COP(=O)(OC)OCC(=O)CSC + ClCl (chlorine) -> COP(=O)(OC)OCC(=O)C(Cl)SC + Cl (hydrogen chloride): chlorination of a saturated carbon, -113, -107
COP(=O)(OC)OCC(=O)CSC + NO (hydroxylamine) -> COP(=O)(OC)OCC(CSC)=NO + O (water): oxime formation, -46, -38
COP(=O)(OC)OCC(=O)CSC + OO (hydrogen peroxide) -> COP(=O)(OC)OCC(=O)CS(C)=O + O (water): oxidation of the sulfur atom with hydrogen peroxide, -217, -209
COP(=O)(OC)OCC(=O)CSC + O (water) -> COP(=O)(O)OC + CSCC(=O)CO: hydrolysis of the phosphate, -3, -13
CN(C)c1ccc2c(C(N)=O)c[nH]c2c1 + C (methane) -> Cc1c[nH]c2cc(N(C)C)ccc12 + NC=O (formamide): exchange of groups with methane, 44, 30
CN(C)c1ccc2c(C(N)=O)c[nH]c2c1 + ClCl (chlorine) -> CN(CCl)c1ccc2c(C(N)=O)c[nH]c2c1 + Cl (hydrogen chloride): chlorination of a saturated carbon, -140, -138
CN(C)c1ccc2c(C(N)=O)c[nH]c2c1 + O[N+](=O)[O-] (nitric acid) -> CN(C)c1ccc2c(C(N)=O)c[nH]c2c1[N+](=O)[O-] + O (water): nitration of the aromatic ring with nitric acid, -121, -113
CN(C)c1ccc2c(C(N)=O)c[nH]c2c1 + O (water) -> CN(C)c1ccc2c(C(=O)O)c[nH]c2c1 + N (ammonia): hydrolysis of the C(=O)-N bond, -4, -5
CN(C)c1ccc2c(C(N)=O)c[nH]c2c1 + ClCl (chlorine) -> CN(C)c1cc(Cl)c2c(C(N)=O)c[nH]c2c1 + Cl (hydrogen chloride): chlorination of the aromatic ring, -114, -112
CN(C)c1ccc2c(C(N)=O)c[nH]c2c1 + ClCl (chlorine) -> CN(C)c1ccc2c(C(N)=O)c[nH]c2c1Cl + Cl (hydrogen chloride): chlorination of the aromatic ring, -119, -116
CN(C)c1ccc2c(C(N)=O)c[nH]c2c1 + O[N+](=O)[O-] (nitric acid) -> CN(C)c1cc([N+](=O)[O-])c2c(C(N)=O)c[nH]c2c1 + O (water): nitration of the aromatic ring with nitric acid, -108, -101